Calculated geometry (gas phase, Å, at the energy minimum):

27
C12H11NO3
C -1.07 -1.92 -0.93
C -1.16 0.72 0.26
H -1.12 0.43 2.39
H -2.91 0.35 -0.93
O -1.59 -1.58 -1.95
H -0.84 1.08 -1.83
H 3.58 1.54 -0.16
C -2.58 0.26 0.11
H 0.43 -3.32 -0.34
C -2.79 -1.18 0.53
O -1.72 -2.04 0.26
N 1.79 -2.11 -2.93
C 1.56 1.44 0.55
H 3.09 2.92 0.81
H -3.27 0.85 0.72
H 1.52 1.72 -1.58
H 1.24 1.06 2.64
H 3.44 1.38 1.59
H 0.80 -1.64 0.01
C -0.40 1.09 -0.85
C 0.94 1.45 -0.70
O -3.71 -1.60 1.15
C 1.15 -2.20 -1.97
C 3.00 1.83 0.70
C 0.79 1.07 1.66
C -0.55 0.72 1.52
C 0.38 -2.31 -0.74

Structure: Cc1ccc(CC(=O)OC(=O)CC#N)cc1

29
C12H12F2O3
H -3.16 -2.33 -0.60
O 1.76 1.89 -0.33
H 0.08 0.22 -1.59
H -2.98 1.19 0.48
H 1.26 1.67 2.93
C 1.97 0.63 -0.78
C -2.11 0.59 0.72
O 2.44 3.21 1.33
C 1.52 -0.93 -2.67
H 1.01 -1.52 1.52
H -3.99 -0.77 -0.61
C -0.97 1.20 1.21
H -4.03 -1.79 0.83
C 1.42 1.13 2.00
C 1.11 0.34 -1.97
H 1.67 -1.77 -2.00
C -2.16 -0.79 0.51
O 2.75 -0.13 -0.27
H 2.21 0.40 2.17
C -3.40 -1.46 0.00
H 1.12 1.17 -2.66
H -0.96 2.28 1.35
C 0.17 0.45 1.51
F 0.57 -1.26 -3.59
C 0.13 -0.92 1.31
F 2.68 -0.72 -3.35
H -1.03 -2.61 0.66
C 1.96 2.17 1.03
C -1.02 -1.54 0.82

Structure: Cc1ccc(CC(=O)OC(=O)CC(F)F)cc1

31
C13H14O4
O -2.54 2.78 1.10
C -1.82 0.88 -0.30
H 2.99 0.77 -1.80
C -1.88 -0.62 -0.39
C 0.92 -1.56 -0.45
H -2.45 1.31 -1.09
H -4.00 1.80 2.30
H -4.33 1.79 0.49
H 3.05 2.23 1.64
C 3.37 1.82 0.68
H 0.42 -1.67 1.63
H 1.61 -1.15 -2.45
H -1.66 1.02 1.89
C 1.66 -0.85 -1.41
H -0.79 1.17 -0.52
C -2.24 1.39 1.05
O -1.39 -2.94 -2.79
H 4.41 1.52 0.78
H 0.61 -3.49 -1.38
O -1.59 -1.04 -1.65
H -0.44 -3.15 -0.00
C 0.99 -1.15 0.88
C 2.43 0.24 -1.04
C -3.60 1.83 1.30
O -2.14 -1.37 0.51
H 1.82 0.25 2.28
C 0.04 -2.71 -0.87
H 3.32 2.61 -0.06
C -1.05 -2.31 -1.84
C 1.78 -0.06 1.24
C 2.51 0.65 0.29

Structure: Cc1ccc(CC(=O)OC(=O)C[C@@H]2CO2)cc1

28
C12H12O4
C 1.51 -0.02 -1.75
C 3.09 0.03 0.02
C -1.83 -0.17 1.34
C -0.19 1.42 0.50
H 0.03 2.33 -0.05
H -3.33 -1.68 1.63
H 2.82 1.19 1.74
O -1.05 -0.76 -4.10
H -3.87 -0.29 0.69
C 0.54 -0.52 1.69
C -0.56 -0.23 -3.13
H -0.99 -1.85 2.38
C -0.78 -0.93 1.85
C -3.25 -0.59 1.53
O 2.38 -0.68 -0.95
C 0.85 0.65 1.01
H 1.34 -1.14 2.09
H -3.67 -0.14 2.43
H -2.31 1.62 0.25
C 2.29 1.06 0.80
O 1.65 1.14 -2.05
H -0.83 0.80 -2.85
C -1.52 1.01 0.66
C 0.42 -0.92 -2.22
H 2.34 2.00 0.25
O 4.22 -0.27 0.24
H 0.82 -1.81 -2.70
H -0.12 -1.25 -1.32

Structure: Cc1ccc(CC(=O)OC(=O)CC=O)cc1

29
C12H13ClO3
H -0.01 1.79 2.68
C 1.20 -0.01 2.71
O -4.16 0.85 0.56
H 1.36 -0.89 2.11
C 0.15 0.89 2.09
H 0.62 1.73 -2.65
H 2.87 0.69 -3.18
C -0.19 -1.43 -0.61
H 0.47 1.22 1.10
H -2.67 -1.67 0.18
C -0.90 0.61 -1.64
C 2.85 0.23 -2.20
H -1.68 1.32 -1.88
C -3.07 0.38 0.54
C -1.15 0.16 1.93
Cl 2.76 0.86 2.81
H -3.34 -0.77 -1.18
O -1.38 -0.96 2.27
H 3.34 0.91 -1.50
H -0.41 -2.31 -0.02
H 0.93 -0.30 3.72
H 1.90 -1.91 -0.80
C 1.43 -0.05 -1.77
O -2.08 0.96 1.34
H 3.43 -0.69 -2.23
C 1.12 -1.19 -1.04
C 0.40 0.85 -2.07
C -2.60 -0.73 -0.37
C -1.21 -0.53 -0.90

Structure: Cc1ccc(CC(=O)OC(=O)CCCl)cc1